Conformers, computed (isolated molecules, atoms numbered as in the SMILES, hydrogens last, ±0.1 kcal/mol)

**C#C[C@@H](C(=O)[C@H]1C[C@@H]2CC[C@@H]3CCCC[C@@H]3[C@H]2N1)c1c[nH]cc1Cl**

conformer  shape                                                                                   ΔE (kcal/mol)
1          C2-C3-C4-O5 150°; C3-C4-C6-C7 -165°; C2-C3-C19-C20 116°                                 0.00
2          C2-C3-C4-O5 151°; C3-C4-C6-C7 -165°; C2-C3-C19-C20 117°                                 0.02
3          C2-C3-C4-O5 26°; C3-C4-C6-C7 79°; C2-C3-C19-C20 -48°; hydrogen bond N18-H···O5 2.16 Å   0.35
4          C2-C3-C4-O5 152°; C3-C4-C6-C7 -168°; C2-C3-C19-C20 116°                                 0.40
5          C2-C3-C4-O5 155°; C3-C4-C6-C7 86°; C2-C3-C19-C20 114°; hydrogen bond N18-H···O5 2.16 Å  1.41

**c1ccc([C@@H]2N[C@@H]2c2ccco2)cc1**

conformer  shape                                 ΔE (kcal/mol)
1          C3-C4-C5-N6 -7°; N6-C7-C8-C9 3°       0.00
2          C3-C4-C5-N6 -180°; N6-C7-C8-C9 -101°  0.97
3          C3-C4-C5-N6 -46°; N6-C7-C8-C9 161°    1.47
4          C3-C4-C5-N6 -41°; N6-C7-C8-C9 9°      1.92

**c1ccc([C@@H]2N[C@H]2c2ccco2)cc1**

conformer  shape                                 ΔE (kcal/mol)
1          C3-C4-C5-N6 -169°; N6-C7-C8-C9 -145°  0.00
2          C3-C4-C5-N6 110°; N6-C7-C8-C9 -3°     2.89
3          C3-C4-C5-N6 133°; N6-C7-C8-C9 86°     4.03

**C=CCO[C@@H](C=C)CC#N**

conformer  shape                                                                                       ΔE (kcal/mol)
1          C1-C2-C3-O4 -123°; C2-C3-O4-C5 68°; C3-O4-C5-C6 68°; O4-C5-C6-C7 -126°; O4-C5-C8-C9 174°    0.00
2          C1-C2-C3-O4 126°; C2-C3-O4-C5 176°; C3-O4-C5-C6 69°; O4-C5-C6-C7 -128°; O4-C5-C8-C9 174°    0.76
3          C1-C2-C3-O4 -123°; C2-C3-O4-C5 -177°; C3-O4-C5-C6 70°; O4-C5-C6-C7 -128°; O4-C5-C8-C9 175°  0.82
4          C1-C2-C3-O4 127°; C2-C3-O4-C5 175°; C3-O4-C5-C6 74°; O4-C5-C6-C7 -122°; O4-C5-C8-C9 64°     0.93
5          C1-C2-C3-O4 128°; C2-C3-O4-C5 -178°; C3-O4-C5-C6 81°; O4-C5-C6-C7 10°; O4-C5-C8-C9 178°     1.05

**NC[C@@](N)(O)[C@@H]1CO1**

conformer  shape                                                                                                                          ΔE (kcal/mol)
1          H9-N1-C2-C3 -61°; N1-C2-C3-N4 62°; C2-C3-N4-H13 -171°; C2-C3-O5-H15 165°; C2-C3-C6-C7 -87°; hydrogen bond O5-H···O8 2.18 Å     0.00
2          H9-N1-C2-C3 -179°; N1-C2-C3-N4 -177°; C2-C3-N4-H13 -175°; C2-C3-O5-H15 163°; C2-C3-C6-C7 -87°; hydrogen bond O5-H···O8 2.16 Å  0.03
3          H9-N1-C2-C3 51°; N1-C2-C3-N4 -175°; C2-C3-N4-H13 -176°; C2-C3-O5-H15 167°; C2-C3-C6-C7 -90°; hydrogen bond O5-H···O8 2.23 Å    0.51
4          H9-N1-C2-C3 68°; N1-C2-C3-N4 -58°; C2-C3-N4-H13 -174°; C2-C3-O5-H15 167°; C2-C3-C6-C7 -87°; hydrogen bond O5-H···O8 2.23 Å     0.59
5          H9-N1-C2-C3 161°; N1-C2-C3-N4 -170°; C2-C3-N4-H13 -174°; C2-C3-O5-H15 32°; C2-C3-C6-C7 -107°; hydrogen bond O5-H···N1 2.10 Å   0.97

**NC[C@@](N)(O)[C@H]1CO1**

conformer  shape                                                                                                                       ΔE (kcal/mol)
1          H9-N1-C2-C3 167°; N1-C2-C3-N4 -166°; C2-C3-N4-H13 65°; C2-C3-O5-H15 31°; C2-C3-C6-C7 -139°; hydrogen bond O5-H···N1 2.04 Å  0.00
2          H9-N1-C2-C3 -65°; N1-C2-C3-N4 -60°; C2-C3-N4-H13 166°; C2-C3-O5-H15 80°; C2-C3-C6-C7 -153°; hydrogen bond O5-H···O8 2.15 Å  0.37
3          H9-N1-C2-C3 -62°; N1-C2-C3-N4 61°; C2-C3-N4-H13 63°; C2-C3-O5-H15 82°; C2-C3-C6-C7 -156°; hydrogen bond O5-H···O8 2.12 Å    1.41
4          H9-N1-C2-C3 72°; N1-C2-C3-N4 -61°; C2-C3-N4-H13 176°; C2-C3-O5-H15 76°; C2-C3-C6-C7 -152°; hydrogen bond O5-H···O8 2.18 Å   1.75
5          H9-N1-C2-C3 -56°; N1-C2-C3-N4 -176°; C2-C3-N4-H13 57°; C2-C3-O5-H15 81°; C2-C3-C6-C7 -156°; hydrogen bond O5-H···O8 2.16 Å  1.75